## Computed conformers of O[C@@H](c1ccc2ccccc2c1)[C@H]1CCCO[C@]1(O)Br (gas phase, atoms numbered as in the SMILES, hydrogens last, ±0.004 eV)

| conformer | shape | relative energy (eV) |
| --- | --- | --- |
| 1 | H21-O1-C2-C3 -177°; O1-C2-C3-C4 22°; O1-C2-C13-C14 -64°; O17-C18-O19-H37 -52°; C2 on C13 axial; O19 on C18 equatorial; Br20 on C18 axial; hydrogen bond O1-H···O17 2.25 Å | 0.000 |
| 2 | H21-O1-C2-C3 -177°; O1-C2-C3-C4 -167°; O1-C2-C13-C14 -52°; O17-C18-O19-H37 -54°; C2 on C13 equatorial; O19 on C18 axial; Br20 on C18 equatorial; hydrogen bond O1-H···O19 2.02 Å | 0.021 |
| 3 | H21-O1-C2-C3 43°; O1-C2-C3-C4 57°; O1-C2-C13-C14 34°; O17-C18-O19-H37 -48°; C2 on C13 axial; O19 on C18 equatorial; Br20 on C18 axial | 0.083 |
| 4 | H21-O1-C2-C3 36°; O1-C2-C3-C4 54°; O1-C2-C13-C14 170°; O17-C18-O19-H37 138°; C2 on C13 axial; O19 on C18 equatorial; Br20 on C18 axial; hydrogen bond O19-H···O1 1.81 Å | 0.094 |
| 5 | H21-O1-C2-C3 34°; O1-C2-C3-C4 -129°; O1-C2-C13-C14 169°; O17-C18-O19-H37 138°; C2 on C13 axial; O19 on C18 equatorial; Br20 on C18 axial; hydrogen bond O19-H···O1 1.81 Å | 0.102 |